Electron affinities of radicals, calculated (gas phase, 298.15 K, ±0.02 eV)

radical,anion,electron affinity (eV)
[CH2]C(=O)c1cc(C(=O)O)[nH]n1,[CH2-]C(=O)c1cc(C(=O)O)[nH]n1,2.101
[CH2]C(=O)Oc1cc(OC(C)=O)[nH]n1,[CH2-]C(=O)Oc1cc(OC(C)=O)[nH]n1,2.168
[CH2]C(=O)Oc1cc(S)[nH]n1,[CH2-]C(=O)Oc1cc(S)[nH]n1,2.196
[CH2]C(=O)c1cc(C(C)C)n[nH]1,[CH2-]C(=O)c1cc(C(C)C)n[nH]1,2.363
[CH2]C(=O)Oc1cc([N+](=O)[O-])[nH]n1,[CH2-]C(=O)Oc1cc([N+](=O)[O-])[nH]n1,2.556
[CH2]C(=O)Oc1cc(OC(C)=O)n[nH]1,[CH2-]C(=O)Oc1cc(OC(C)=O)n[nH]1,2.780
CC(=O)Oc1cc([S])[nH]n1,CC(=O)Oc1cc([S-])[nH]n1,2.794
[CH2]C(=O)c1cc(C(=O)O)n[nH]1,[CH2-]C(=O)c1cc(C(=O)O)n[nH]1,2.858
CC(=O)OC1=N[N]C(S)=C1,CC(=O)Oc1cc(S)[n-]n1,3.103
CC(=O)OC1=CC(OC(C)=O)=N[N]1,CC(=O)Oc1cc(OC(C)=O)[n-]n1,3.228
CC(=O)c1cc(C([O])=O)n[nH]1,CC(=O)c1cc(C(=O)[O-])n[nH]1,3.726
CC(=O)OC1=N[N]C([N+](=O)[O-])=C1,CC(=O)Oc1cc([N+](=O)[O-])[n-]n1,4.122
CC(=O)C1=N[N]C(C(=O)O)=C1,CC(=O)c1cc(C(=O)O)[n-]n1,4.139
CC(=O)c1cc(C([O])=O)[nH]n1,CC(=O)c1cc(C(=O)[O-])[nH]n1,4.314
CC(=O)C1=CC(C(=O)O)=N[N]1,CC(=O)c1cc(C(=O)O)n[n-]1,4.452